**Bonds broken and formed, computed (isolated molecules, 298.15 K, bond dissociation enthalpies in kJ/mol, ±2 kJ/mol)**

Nc1ccc(C2C=C2)cc1 + CCl (chloromethane) → Cc1ccc(C2C=C2)cc1 + NCl; broken C-N in Nc1ccc(C2C=C2)cc1 433.9, C-Cl in CCl (chloromethane) 349.7; formed C-C in Cc1ccc(C2C=C2)cc1 431.3, N-Cl in NCl 256.4; ΔH 783.6 - 687.7 = 95.9 kJ/mol